**Heats of reaction (calculated, isolated molecules, 298.15 K, machine-learned potential, ±3 kJ/mol)**

{"reaction": "CN(C)N1CC(S(C)(=O)=O)CC1=O + chlorine (ClCl) = CN(C)N1CC(Cl)(S(C)(=O)=O)CC1=O + hydrogen chloride (Cl)", "type": "chlorination of a saturated carbon", "heat_of_reaction_kj_per_mol": -112}